Calculated conformers (isolated molecules, atoms numbered as in the SMILES, hydrogens last, from a machine-learned potential, ±0.4 kJ/mol):

N#C[C@H]1CCC[C@@H](c2ccccc2)O1

| conformer | shape | energy above the lowest (kJ/mol) |
| --- | --- | --- |
| 1 | C6-C7-C8-C9 -91°; C2 on C3 equatorial; C8 on C7 equatorial | 0.0 |
| 2 | C6-C7-C8-C9 -6°; C2 on C3 equatorial; C8 on C7 equatorial | 5.2 |
| 3 | C6-C7-C8-C9 -101° | 18.9 |
| 4 | C6-C7-C8-C9 -87° | 23.1 |
| 5 | C6-C7-C8-C9 100° | 23.3 |

CC(=O)OCC(=O)N(C)CC(N)=O

| conformer | shape | energy above the lowest (kJ/mol) |
| --- | --- | --- |
| 1 | C1-C2-O4-C5 172°; C2-O4-C5-C6 -64°; O4-C5-C6-O7 -22°; C5-C6-N8-C9 -176°; C6-N8-C10-C11 -96°; hydrogen bond N12-H···O3 2.08 Å | 0.0 |
| 2 | C1-C2-O4-C5 -172°; C2-O4-C5-C6 71°; O4-C5-C6-O7 3°; C5-C6-N8-C9 12°; C6-N8-C10-C11 -86°; hydrogen bond N12-H···O7 2.10 Å | 2.3 |
| 3 | C1-C2-O4-C5 171°; C2-O4-C5-C6 -72°; O4-C5-C6-O7 -7°; C5-C6-N8-C9 8°; C6-N8-C10-C11 -87°; hydrogen bond N12-H···O7 2.08 Å | 3.4 |
| 4 | C1-C2-O4-C5 178°; C2-O4-C5-C6 171°; O4-C5-C6-O7 127°; C5-C6-N8-C9 -11°; C6-N8-C10-C11 89°; hydrogen bond N12-H···O7 2.07 Å | 8.7 |
| 5 | C1-C2-O4-C5 179°; C2-O4-C5-C6 65°; O4-C5-C6-O7 -144°; C5-C6-N8-C9 18°; C6-N8-C10-C11 -89°; hydrogen bond N12-H···O7 2.04 Å | 9.0 |